Reaction energies (computed, gas phase, 298.15 K, ±0.04 eV)

| reaction | type | reaction enthalpy (eV) | ΔG (eV) |
| --- | --- | --- | --- |
| CC(C)c1c[nH]c2cc(-c3ccccc3)ccc12 + chlorine, ClCl → CC(CCl)c1c[nH]c2cc(-c3ccccc3)ccc12 + hydrogen chloride, Cl | chlorination of a saturated carbon | -1.281 | -1.248 |
| CC(C)c1c[nH]c2cc(-c3ccccc3)ccc12 + chlorine, ClCl → CC(C)(Cl)c1c[nH]c2cc(-c3ccccc3)ccc12 + hydrogen chloride, Cl | chlorination of a saturated carbon | -1.406 | -1.352 |
| CC(C)c1c[nH]c2cc(-c3ccccc3)ccc12 + chlorine, ClCl → CC(C)c1c[nH]c2cc(-c3ccccc3)cc(Cl)c12 + hydrogen chloride, Cl | chlorination of the aromatic ring | -1.267 | -1.226 |
| CC(C)c1c[nH]c2cc(-c3ccccc3)ccc12 + nitric acid, O[N+](=O)[O-] → CC(C)c1c[nH]c2cc(-c3ccccc3[N+](=O)[O-])ccc12 + water, O | nitration of the aromatic ring with nitric acid | -1.147 | -1.077 |